Relaxed molecules: calculated positions (Å); atoms in the order of the SMILES, hydrogens last

atom x y z
C1 -1.204 -0.407 -1.650
P2 0.540 0.138 -1.460
C3 1.397 -1.314 -2.188
C4 0.859 -0.205 0.343
C5 0.299 -1.517 0.900
O6 -1.008 -1.202 1.413
C7 -1.105 0.123 1.640
O8 -2.115 0.635 2.042
C9 0.202 0.805 1.293
C10 -0.024 2.237 0.824
O11 -0.548 3.028 1.867
H12 -1.389 -1.410 -1.265
H13 -1.877 0.288 -1.149
H14 -1.444 -0.389 -2.712
H15 2.470 -1.225 -2.021
H16 1.051 -2.270 -1.791
H17 1.226 -1.309 -3.264
H18 1.946 -0.182 0.444
H19 0.169 -2.303 0.162
H20 0.907 -1.899 1.722
H21 0.776 0.852 2.226
H22 -0.684 2.245 -0.049
H23 0.922 2.683 0.524
H24 -1.364 2.600 2.149

Bonds of each atom but hydrogen, with their lengths:
C1: P2 1.837, H12 1.090, H13 1.089, H14 1.089
P2: C1 1.837, C3 1.837, C4 1.863
C3: P2 1.837, H15 1.090, H16 1.091, H17 1.090
C4: P2 1.863, C5 1.531, C9 1.534, H18 1.092
C5: C4 1.531, O6 1.439, H19 1.086, H20 1.091
O6: C5 1.439, C7 1.348
C7: O6 1.348, O8 1.202, C9 1.515
O8: C7 1.202
C9: C4 1.534, C7 1.515, C10 1.524, H21 1.096
C10: C9 1.524, O11 1.410, H22 1.094, H23 1.088
O11: C10 1.410, H24 0.964

Double bond: C7=O8

SMILES: CP(C)[C@@H]1COC(=O)[C@@H]1CO


atom x y z
C1 2.442 -0.074 0.447
S2 0.932 0.310 1.330
O3 1.187 1.538 2.124
C4 -0.003 0.931 -0.117
N5 -1.100 1.751 0.355
C6 -2.096 0.938 -0.123
O7 -3.290 0.946 -0.034
C8 -1.061 0.005 -0.785
C9 -1.191 -1.450 -0.356
C10 -0.074 -2.257 -0.845
N11 0.848 -2.839 -1.232
H12 3.154 -0.430 1.187
H13 2.249 -0.854 -0.289
H14 2.809 0.839 -0.017
H15 0.694 1.441 -0.782
H16 -1.092 2.500 1.029
H17 -1.053 0.090 -1.870
H18 -1.231 -1.536 0.730
H19 -2.124 -1.849 -0.752

Bonds of each atom but hydrogen, with their lengths:
C1: S2 1.791, H12 1.087, H13 1.090, H14 1.088
S2: C1 1.791, O3 1.484, C4 1.831
O3: S2 1.484
C4: S2 1.831, N5 1.449, C8 1.557, H15 1.090
N5: C4 1.449, C6 1.372, H16 1.008
C6: N5 1.372, O7 1.197, C8 1.543
O7: C6 1.197
C8: C4 1.557, C6 1.543, C9 1.522, H17 1.088
C9: C8 1.522, C10 1.462, H18 1.090, H19 1.089
C10: C9 1.462, N11 1.157
N11: C10 1.157

Double bonds: S2=O3, C6=O7
Triple bond: C10#N11

SMILES: C[S@@](=O)[C@@H]1NC(=O)[C@@H]1CC#N


atom x y z
C1 -0.116 4.758 0.015
C2 0.034 3.686 -0.522
C3 0.227 2.436 -1.177
C4 -0.252 1.277 -0.701
C5 -0.053 -0.013 -1.373
C6 -1.169 -1.041 -1.346
C7 0.071 -1.279 -0.556
N8 -0.015 -1.178 0.867
C9 1.277 -0.833 1.437
C10 -0.519 -2.415 1.439
H11 -0.252 5.695 0.492
H12 0.790 2.450 -2.103
H13 -0.809 1.265 0.228
H14 0.540 0.024 -2.278
H15 -2.049 -0.769 -0.782
H16 -1.343 -1.621 -2.240
H17 0.772 -2.020 -0.944
H18 1.622 0.107 1.011
H19 2.036 -1.605 1.241
H20 1.179 -0.713 2.515
H21 0.151 -3.266 1.246
H22 -0.625 -2.301 2.517
H23 -1.495 -2.642 1.014

Bonds of each atom but hydrogen, with their lengths:
C1: C2 1.208, H11 1.060
C2: C1 1.208, C3 1.424
C3: C2 1.424, C4 1.341, H12 1.084
C4: C3 1.341, C5 1.468, H13 1.083
C5: C4 1.468, C6 1.518, C7 1.512, H14 1.083
C6: C5 1.518, C7 1.489, H15 1.080, H16 1.080
C7: C5 1.512, C6 1.489, N8 1.429, H17 1.091
N8: C7 1.429, C9 1.454, C10 1.453
C9: N8 1.454, H18 1.088, H19 1.100, H20 1.089
C10: N8 1.453, H21 1.100, H22 1.089, H23 1.088

Double bond: C3=C4
Triple bond: C1#C2

SMILES: C#C/C=C/[C@@H]1C[C@@H]1N(C)C